Computed geometry and vibrations (gas phase, Å, at the energy minimum):

O=S(=O)(O)CCCO, C3H8O4S

Frequencies (harmonic, cm-1): 95, 114, 204, 248, 279, 345, 362, 437, 478, 497, 512, 561, 728, 821, 847, 865, 906, 933, 1025, 1070, 1112, 1160, 1204, 1249, 1287, 1315, 1346, 1384, 1401, 1433, 1449, 1462, 1480, 1523, 3045, 3053, 3073, 3092, 3110, 3133, 3337, 3788
Zero-point energy: 334 kJ/mol
Entropy at 298.15 K (vibrations below 60 cm^-1 counted as 60): 370.8 J/(mol K)
Rotational constants (GHz): 3.120, 1.392, 1.230

16
O=S(=O)(O)CCCO
O 1.6706 2.3183 1.1627
S 0.5806 1.5124 0.7471
O -0.5994 1.4025 1.5490
O 0.1823 2.0077 -0.6850
C 1.1752 -0.1362 0.4477
C 0.0808 -1.1841 0.2758
C -0.8028 -1.0422 -0.9524
O -1.6412 0.1170 -0.9288
H -0.6175 1.4900 -0.9478
H 1.8383 -0.0727 -0.4141
H 1.7792 -0.3615 1.3257
H 0.5660 -2.1600 0.2144
H -0.5418 -1.1976 1.1721
H -0.2005 -0.9460 -1.8548
H -1.4244 -1.9324 -1.0548
H -2.0455 0.1847 -0.0571

O=S(=O)(O)CCc1ccccc1, C8H10O3S

Frequencies (harmonic, cm-1): 54, 66, 77, 157, 184, 250, 324, 356, 372, 414, 434, 478, 498, 512, 533, 591, 628, 716, 732, 763, 775, 850, 869, 914, 948, 960, 995, 1012, 1018, 1027, 1051, 1100, 1160, 1176, 1185, 1202, 1204, 1235, 1237, 1319, 1342, 1364, 1380, 1436, 1456, 1485, 1493, 1534, 1631, 1653, 3056, 3072, 3114, 3135, 3169, 3182, 3192, 3200, 3212, 3684
Zero-point energy: 456 kJ/mol
Entropy at 298.15 K (vibrations below 60 cm^-1 counted as 60): 431.3 J/(mol K)
Rotational constants (GHz): 1.763, 0.550, 0.527

22
O=S(=O)(O)CCc1ccccc1
O 1.1468 3.5261 1.1165
S 1.0430 2.1140 1.0480
O 1.7621 1.2682 1.9435
O -0.5013 1.8016 1.1873
C 1.4105 1.6044 -0.6125
C 1.5224 0.0880 -0.7812
C 0.2432 -0.6443 -0.4719
C 0.0866 -1.3319 0.7329
C -1.1263 -1.9424 1.0470
C -2.1927 -1.8755 0.1578
C -2.0395 -1.2042 -1.0520
C -0.8305 -0.5951 -1.3623
H -0.6186 0.8474 1.3216
H 0.6369 2.0412 -1.2424
H 2.3587 2.0925 -0.8367
H 1.8113 -0.1007 -1.8162
H 2.3247 -0.2765 -0.1420
H 0.9131 -1.3744 1.4300
H -1.2339 -2.4695 1.9844
H -3.1344 -2.3449 0.4026
H -2.8623 -1.1535 -1.7509
H -0.7198 -0.0706 -2.3034

O=S(=O)(O)CCl, CH3ClO3S

Frequencies (harmonic, cm-1): 100, 166, 286, 304, 355, 462, 495, 556, 746, 814, 866, 912, 1158, 1161, 1220, 1281, 1443, 1460, 3106, 3185, 3783
Zero-point energy: 143 kJ/mol
Entropy at 298.15 K (vibrations below 60 cm^-1 counted as 60): 339.0 J/(mol K)
Rotational constants (GHz): 4.719, 1.638, 1.607

9
O=S(=O)(O)CCl
O -1.8406 0.0271 0.7502
S -0.5349 0.4660 0.4235
O 0.2372 1.2805 1.2928
O -0.6412 1.1838 -0.9789
C 0.3857 -0.9999 0.0130
Cl 1.9790 -0.6167 -0.6296
H 0.1137 1.7777 -1.0805
H -0.1866 -1.5524 -0.7246
H 0.4876 -1.5660 0.9341

O=S(=O)(O)CO, CH4O4S

Frequencies (harmonic, cm-1): 114, 181, 295, 302, 386, 436, 466, 494, 582, 761, 874, 958, 1110, 1158, 1190, 1215, 1350, 1408, 1450, 1481, 3059, 3158, 3789, 3808
Zero-point energy: 180 kJ/mol
Entropy at 298.15 K (vibrations below 60 cm^-1 counted as 60): 333.6 J/(mol K)
Rotational constants (GHz): 4.767, 2.573, 2.523

10
O=S(=O)(O)CO
O 1.3261 -0.2106 -1.1684
S 0.8697 0.3889 0.0439
O 1.7359 0.6522 1.1325
O 0.1761 1.7642 -0.3164
C -0.5059 -0.5925 0.6160
O -1.3990 -0.8310 -0.4293
H -0.1895 1.7008 -1.2078
H -1.0147 -0.0306 1.3933
H -0.0614 -1.4969 1.0356
H -0.9374 -1.3445 -1.0993

O=S(=O)(O)COc1ccccc1, C7H8O4S

Frequencies (harmonic, cm-1): 32, 51, 82, 156, 196, 251, 268, 332, 347, 419, 450, 488, 498, 514, 567, 584, 624, 702, 760, 768, 795, 837, 880, 913, 980, 983, 1001, 1018, 1046, 1102, 1109, 1160, 1172, 1196, 1212, 1236, 1295, 1333, 1356, 1359, 1449, 1470, 1493, 1532, 1642, 1649, 3068, 3142, 3189, 3196, 3207, 3215, 3224, 3782
Zero-point energy: 391 kJ/mol
Entropy at 298.15 K (vibrations below 60 cm^-1 counted as 60): 432.6 J/(mol K)
Rotational constants (GHz): 2.309, 0.444, 0.408

20
O=S(=O)(O)COc1ccccc1
O 2.1375 1.2737 -1.2934
S 1.1752 2.3132 -1.4395
O 1.5022 3.6781 -1.2467
O 0.5439 2.2038 -2.8853
C -0.2480 1.9567 -0.4148
O -0.8126 0.7210 -0.7328
C -0.5568 -0.3523 0.1014
C 0.5963 -0.4818 0.8636
C 0.7457 -1.6097 1.6681
C -0.2293 -2.5970 1.6990
C -1.3698 -2.4587 0.9127
C -1.5389 -1.3364 0.1149
H 0.5684 1.2781 -3.1606
H 0.0843 2.0290 0.6210
H -0.9704 2.7399 -0.6343
H 1.3874 0.2499 0.8084
H 1.6428 -1.7145 2.2612
H -0.1011 -3.4685 2.3238
H -2.1351 -3.2214 0.9267
H -2.4215 -1.2032 -0.4936

O=S(=O)(O)CS, CH4O3S2

Frequencies (harmonic, cm-1): 107, 161, 268, 295, 326, 361, 461, 498, 556, 729, 764, 812, 884, 996, 1164, 1169, 1217, 1263, 1432, 1448, 2707, 3090, 3162, 3772
Zero-point energy: 165 kJ/mol
Entropy at 298.15 K (vibrations below 60 cm^-1 counted as 60): 345.4 J/(mol K)
Rotational constants (GHz): 4.692, 1.636, 1.620

10
O=S(=O)(O)CS
O -0.5941 0.0779 1.6890
S -0.3601 0.8011 0.4850
O -1.1668 1.9011 0.1033
O 1.1274 1.3349 0.4937
C -0.3344 -0.3591 -0.8593
S 0.8280 -1.7061 -0.6015
H 1.6845 0.6853 0.9429
H -0.0337 0.1843 -1.7515
H -1.3576 -0.7096 -0.9729
H 0.2068 -2.2099 0.4712